Conformers (computed, gas phase, atoms numbered as in the SMILES, hydrogens last, machine-learned potential, ±0.004 eV)

**CP(C)/C=C/c1cccc(Cc2ccccc2)c1**

conformer,shape,ΔE (eV)
1,C1-P2-C4-C5 -132°; C4-C5-C6-C7 -179°; C9-C10-C11-C12 132°; C10-C11-C12-C13 125°,0.000
2,C1-P2-C4-C5 -131°; C4-C5-C6-C7 172°; C9-C10-C11-C12 -121°; C10-C11-C12-C13 -130°,0.003
3,C1-P2-C4-C5 -132°; C4-C5-C6-C7 -12°; C9-C10-C11-C12 -146°; C10-C11-C12-C13 -114°,0.009
4,C1-P2-C4-C5 -126°; C4-C5-C6-C7 14°; C9-C10-C11-C12 50°; C10-C11-C12-C13 -117°,0.011
5,C1-P2-C4-C5 -134°; C4-C5-C6-C7 -14°; C9-C10-C11-C12 -59°; C10-C11-C12-C13 -71°,0.015

**CP(C)/C=C\c1cccc(Cc2ccccc2)c1**

conformer,shape,ΔE (eV)
1,C1-P2-C4-C5 161°; C4-C5-C6-C7 -155°; C9-C10-C11-C12 118°; C10-C11-C12-C13 -74°,0.000
2,C1-P2-C4-C5 -112°; C4-C5-C6-C7 -145°; C9-C10-C11-C12 80°; C10-C11-C12-C13 56°,0.068

**CCC/C=C/c1cccc(N)c1**

conformer,shape,ΔE (eV)
1,C1-C2-C3-C4 65°; C2-C3-C4-C5 -119°; C4-C5-C6-C7 11°; C9-C10-N11-H25 156°,0.000
2,C1-C2-C3-C4 178°; C2-C3-C4-C5 117°; C4-C5-C6-C7 -170°; C9-C10-N11-H25 157°,0.000
3,C1-C2-C3-C4 -178°; C2-C3-C4-C5 -117°; C4-C5-C6-C7 -11°; C9-C10-N11-H25 156°,0.000
4,C1-C2-C3-C4 65°; C2-C3-C4-C5 -117°; C4-C5-C6-C7 -12°; C9-C10-N11-H25 26°,0.001
5,C1-C2-C3-C4 -178°; C2-C3-C4-C5 -119°; C4-C5-C6-C7 11°; C9-C10-N11-H25 155°,0.001

**CCC/C=C\c1cccc(N)c1**

conformer,shape,ΔE (eV)
1,C1-C2-C3-C4 -180°; C2-C3-C4-C5 -110°; C4-C5-C6-C7 -139°; C9-C10-N11-H25 -28°,0.000
2,C1-C2-C3-C4 -179°; C2-C3-C4-C5 -109°; C4-C5-C6-C7 41°; C9-C10-N11-H25 -27°,0.003
3,C1-C2-C3-C4 -179°; C2-C3-C4-C5 -136°; C4-C5-C6-C7 -39°; C9-C10-N11-H25 27°,0.010
4,C1-C2-C3-C4 -179°; C2-C3-C4-C5 -136°; C4-C5-C6-C7 -39°; C9-C10-N11-H25 -157°,0.010
5,C1-C2-C3-C4 64°; C2-C3-C4-C5 -133°; C4-C5-C6-C7 -42°; C9-C10-N11-H25 157°,0.011

**NC(=O)c1cccc(/C=C/CO)c1**

conformer,shape,ΔE (eV)
1,H14-N1-C2-O3 9°; N1-C2-C4-C5 -19°; C7-C8-C9-C10 9°; C9-C10-C11-O12 -121°; C10-C11-O12-H23 56°,0.000
2,H14-N1-C2-O3 -10°; N1-C2-C4-C5 -158°; C7-C8-C9-C10 -168°; C9-C10-C11-O12 -121°; C10-C11-O12-H23 54°,0.009
3,H14-N1-C2-O3 159°; N1-C2-C4-C5 160°; C7-C8-C9-C10 5°; C9-C10-C11-O12 -122°; C10-C11-O12-H23 57°,0.010
4,H14-N1-C2-O3 10°; N1-C2-C4-C5 -19°; C7-C8-C9-C10 168°; C9-C10-C11-O12 -6°; C10-C11-O12-H23 -65°,0.012
5,H14-N1-C2-O3 11°; N1-C2-C4-C5 158°; C7-C8-C9-C10 162°; C9-C10-C11-O12 -1°; C10-C11-O12-H23 177°,0.040

**C/N=C(/C=O)COC**

conformer,shape,ΔE (eV)
1,N2-C3-C4-O5 -177°; N2-C3-C6-O7 56°; C3-C6-O7-C8 68°,0.000
2,N2-C3-C4-O5 -178°; N2-C3-C6-O7 -62°; C3-C6-O7-C8 -178°,0.005
3,N2-C3-C4-O5 169°; N2-C3-C6-O7 108°; C3-C6-O7-C8 -72°,0.111